Deprotonation enthalpies, computed (gas phase, 298.15 K, machine-learned potential, ±0.5 kcal/mol)

CCCOC(=O)NCCO

ion formed,atom,deprotonation enthalpy (kcal/mol)
CCCOC(=O)[N-]CCO,N,352.4
CCCOC(=O)NCC[O-],O,363.5

CC(C)c1cccc(CCN)c1

ion formed,atom,deprotonation enthalpy (kcal/mol)
CC(C)c1cccc(CC[NH-])c1,N,392.2

OCC1CCCCC1c1ccccc1

ion formed,atom,deprotonation enthalpy (kcal/mol)
[O-]CC1CCCCC1c1ccccc1,O,369.5